## Bonds broken and formed (calculated, gas phase, 298.15 K, bond dissociation enthalpies in kJ/mol, ±2 kJ/mol)

CS(=O)(=O)C1=CCC1 + hydrogen peroxide, OO -> CS(=O)(=O)C1=C(O)CC1 + water, O: ΔH -325 kJ/mol
  broken: C-H in CS(=O)(=O)C1=CCC1 471, O-O in hydrogen peroxide, OO 210
  formed: C-O in CS(=O)(=O)C1=C(O)CC1 510, H-O in water, O 496